## Calculated conformers of O=C(O)CC/N=C\c1ccc(C(F)(F)F)cc1 (gas phase, atoms numbered as in the SMILES, hydrogens last, from a machine-learned potential, ±0.1 kcal/mol)

conformer: shape, ΔE (kcal/mol)
1: O1-C2-O3-H18 1°; O1-C2-C4-C5 12°; C2-C4-C5-N6 71°; C4-C5-N6-C7 -128°; N6-C7-C8-C9 129°, 0.00
2: O1-C2-O3-H18 -178°; O1-C2-C4-C5 139°; C2-C4-C5-N6 63°; C4-C5-N6-C7 142°; N6-C7-C8-C9 -141°; hydrogen bond O3-H···N6 1.82 Å, 0.34
3: O1-C2-O3-H18 0°; O1-C2-C4-C5 -3°; C2-C4-C5-N6 175°; C4-C5-N6-C7 148°; N6-C7-C8-C9 39°, 0.47
4: O1-C2-O3-H18 1°; O1-C2-C4-C5 5°; C2-C4-C5-N6 -174°; C4-C5-N6-C7 -116°; N6-C7-C8-C9 -133°, 1.31
5: O1-C2-O3-H18 179°; O1-C2-C4-C5 -145°; C2-C4-C5-N6 -63°; C4-C5-N6-C7 -122°; N6-C7-C8-C9 53°; hydrogen bond O3-H···N6 1.82 Å, 1.41